Isomers, computed (gas phase, 298.15 K)

**C5H7FOS (±0.8 kJ/mol)**

isomer: relative enthalpy (kJ/mol)
- O=C(/C=C/CF)CS: 0
- O=C(/C=C\CF)CS: 2

**C5H4N8O2S (±1.1 kJ/mol)**

- Nc1nnn(C(=O)c2nsnc2/C=N/O)n1: 0
- Nc1nnn(C(=O)c2nsnc2/C=N\O)n1: 6

**C17H19F3N2O2 (±1.4 kJ/mol)**

- NC(=O)[C@@]12CCCCC[C@]1(C(F)(F)F)[C@H]2C(=O)Nc1ccccc1: 0
- NC(=O)[C@@]12CCCCC[C@]1(C(F)(F)F)[C@@H]2C(=O)Nc1ccccc1: 6
- NC(=O)[C@@]12CCCCC[C@@]1(C(F)(F)F)[C@H]2C(=O)Nc1ccccc1: 94
- NC(=O)[C@@]12CCCCC[C@@]1(C(F)(F)F)[C@@H]2C(=O)Nc1ccccc1: 99

**C5H9ClOS (±1.5 kJ/mol)**

- CSC/C(O)=C/CCl: 0
- CS/C=C/OCCCl: 62
- C[S@@](=O)C/C=C/CCl: 79

**C7H10O2 (±1.7 kJ/mol)**

- C/C=C/C(=O)CC(C)=O: 0
- C=CC(=O)CCC(C)=O: 5
- C#CC(C)(C)CC(=O)O: 48
- O=C/C=C(\O)CC1CC1: 59
- CC=C=CCC(=O)OC: 91
- CC#CCC(=O)[C@@H](C)O: 110
- C=CCC(=C=O)COC: 158
- C=C(/C=C/[C@@H]1CO1)OC: 206

**C3H5ClO3 (±1.4 kJ/mol)**

- CC(=O)O[C@@H](O)Cl: 0
- COC(=O)[C@@H](O)Cl: 37
- O=C(CCl)C(O)O: 65
- O=C(CCl)COO: 331